# Computed reaction enthalpies from bond strengths (isolated molecules, 298.15 K, bond dissociation enthalpies in kcal/mol, ±0.6 kcal/mol)

Cc1ccc(C2C=CCC2)cc1 + OO → Cc1ccc(O)cc1 + OC1C=CCC1
Broken: C-C in Cc1ccc(C2C=CCC2)cc1 87.5, O-O in OO 50.1
Formed: C-O in Cc1ccc(O)cc1 111.2, C-O in OC1C=CCC1 80.4
ΔH = 137.6 - 191.6 = -54.0 kcal/mol

O=C(O)CC(CO)CCC(F)(F)F + OO → OCC(O)CCC(F)(F)F + O=C(O)CO
Broken: C-C in O=C(O)CC(CO)CCC(F)(F)F 85.6, O-O in OO 50.1
Formed: C-O in OCC(O)CCC(F)(F)F 98.6, C-O in O=C(O)CO 90.6
ΔH = 135.7 - 189.2 = -53.5 kcal/mol